# Geometry, computed (isolated molecules, Å, at the energy minimum)

20
C6H11ClO2
H -0.447 1.849 -1.643
O -0.088 -0.197 -1.678
C 0.891 1.209 1.269
H -2.271 0.038 -0.370
C 0.757 -0.123 0.586
H 1.672 -0.597 0.258
Cl -2.255 -2.284 -1.105
C 0.294 1.132 -1.997
H -0.481 -0.084 2.416
O -1.490 0.377 0.083
H 1.886 1.615 1.367
H 0.354 1.175 -3.080
C -0.748 -1.897 -0.231
H 0.046 -2.490 -0.673
H 0.105 1.927 1.099
H 1.287 -0.432 2.720
H -0.903 -2.172 0.807
H 1.266 1.379 -1.570
C 0.538 -0.011 2.068
C -0.411 -0.414 -0.328
SMILES: CO[C@@](O)(CCl)C1CC1

49
C17H28O4
C 1.733 -1.891 -2.142
H -4.275 3.899 1.297
O -0.017 0.208 1.179
C -3.419 1.160 3.015
O 2.681 0.313 -1.744
H 4.541 1.020 -1.739
H 5.116 -2.530 -2.759
H 1.886 -0.883 -4.048
C 4.654 -1.075 -1.243
H -1.281 1.589 3.235
C -2.403 3.161 2.183
H -2.939 -1.573 2.989
H 3.922 0.632 -0.128
H 5.730 -0.909 -1.174
C -3.906 3.439 2.211
C 1.107 -1.316 -3.421
C -4.543 2.061 2.477
H -1.522 -0.510 3.105
H -0.908 -0.476 -3.098
C -2.240 2.103 3.269
H 1.000 -2.567 -1.692
C 3.028 -2.672 -2.345
H -3.719 0.610 3.912
H 4.381 -1.683 -0.376
H -4.920 1.610 1.561
C 4.302 -1.846 -2.515
H -5.373 2.125 3.179
H -2.476 -1.760 0.494
H 1.989 -0.868 -0.182
H 0.608 -2.092 -3.999
H -4.131 4.120 3.034
H 3.179 -3.335 -1.488
C -1.708 -1.506 1.222
O -3.106 0.221 1.988
C 3.974 0.288 -1.167
H 0.358 0.976 -1.083
C -0.686 -0.599 0.584
H 2.896 -3.324 -3.213
H -1.196 -2.429 1.501
C 0.137 -0.215 -2.939
C -2.317 -0.857 2.441
C 1.783 -0.658 -1.234
H -2.353 2.561 4.255
H 0.328 0.727 -3.447
C 0.400 -0.049 -1.440
H -1.799 4.051 2.352
O -0.589 -0.831 -0.735
H 4.208 -1.155 -3.356
H -2.113 2.733 1.222
SMILES: O=C(CCOC1CCCC1)O[C@@H]1CC[C@H]2CCCCO[C@H]21

22
C8H10N2O2
H 3.194 -3.755 0.454
H 1.598 -4.237 -1.389
C 2.397 -3.062 0.229
H 1.027 -0.116 1.156
H -1.317 -1.044 -1.765
C -1.397 2.253 0.956
H -2.270 2.152 -1.367
N -1.332 0.492 -0.516
O -2.346 3.084 -1.136
H -0.384 3.405 -0.526
H -1.659 4.271 0.341
C 2.231 -1.889 0.948
H 2.901 -1.639 1.758
H -2.420 1.993 1.233
C 1.188 -1.033 0.619
O -0.693 1.065 0.575
C -1.397 3.318 -0.118
C -0.808 -0.609 -0.915
N 0.500 -2.527 -1.136
C 0.340 -1.390 -0.433
C 1.503 -3.333 -0.803
H -0.857 2.601 1.835
SMILES: OCCO/N=C\c1ccccn1

14
C7H5FO
H 0.960 -0.517 -2.548
C -0.276 -0.880 -0.814
H -1.831 -0.717 2.258
C 0.973 1.375 0.275
C 1.282 0.911 -0.991
C 0.677 -0.204 -1.555
F 2.207 1.565 -1.706
H 1.476 2.247 0.665
C -1.627 -1.153 1.264
H -0.254 1.021 1.998
O -2.214 -2.143 0.891
C -0.612 -0.438 0.468
H -0.774 -1.754 -1.209
C 0.013 0.686 1.004
SMILES: O=Cc1ccc(F)cc1

18
C4H9NO4
H 2.367 -1.865 0.304
O 1.536 -1.540 -0.059
H 0.373 -0.384 -2.783
H -0.192 1.269 -3.126
O -1.024 0.367 2.647
H -1.952 -0.719 -0.131
C 0.049 0.561 -2.340
O -1.128 0.381 -1.574
H -1.464 1.384 0.964
H -0.226 0.082 3.103
C -0.960 -0.555 -0.547
O 1.729 -0.336 1.834
N -0.092 -0.074 0.506
H -0.554 -1.491 -0.927
C -0.600 0.921 1.432
C 1.100 -0.626 0.835
H 0.177 1.666 1.593
H 0.862 0.961 -1.731
SMILES: COCN(CO)C(=O)O

26
C11H14O
C -0.391 0.167 0.019
H -2.487 -1.520 0.722
C 0.288 -0.861 0.685
C 1.593 -1.186 0.366
H 3.746 -0.295 -2.861
H -2.158 1.892 2.142
H -2.132 1.343 -0.274
C 4.242 -0.186 -1.895
C 2.265 -0.486 -0.640
H -1.588 0.255 2.525
H 2.106 1.096 -2.096
C -3.555 0.186 1.572
H -0.211 -1.417 1.468
H -3.481 -0.723 -0.514
C 0.295 0.850 -0.977
C -2.902 -0.567 0.394
C -2.185 0.849 1.833
C 1.613 0.538 -1.315
O 3.545 -0.880 -0.881
H 2.117 -1.979 0.881
H -0.204 1.649 -1.509
H -4.000 -0.401 2.371
C -1.801 0.524 0.367
H 5.228 -0.635 -1.943
H 4.337 0.874 -1.656
H -4.281 0.915 1.217
SMILES: COc1ccc(C2CCC2)cc1